Computed isomers of C10H17N5O3 (gas phase, 298.15 K, ±3 kJ/mol)

{"isomer": "CO[C@H]1CCCCC[C@H]1NC(=O)Nc1nnno1", "delta_h_relative_to_the_lowest_isomer_listed_kj_per_mol": 0.0}
{"isomer": "O=C(OCCO[C@H]1CCCCNC1)n1cnnn1", "delta_h_relative_to_the_lowest_isomer_listed_kj_per_mol": 46.5}